**Calculated conformers (isolated molecules, atoms numbered as in the SMILES, hydrogens last, ±0.004 eV)**

**C#CCC/C(F)=N/C**

{"conformer": "1", "shape": "C2-C3-C4-C5 -179°; C3-C4-C5-F6 63°", "relative_energy_ev": 0.000}
{"conformer": "2", "shape": "C2-C3-C4-C5 -61°; C3-C4-C5-F6 -57°", "relative_energy_ev": 0.018}
{"conformer": "3", "shape": "C2-C3-C4-C5 -62°; C3-C4-C5-F6 97°", "relative_energy_ev": 0.061}

16
C#CCC/C(F)=N/C conformer 1, 0.000 eV
C 0.610 3.851 -0.845
C 0.691 2.650 -0.787
C 0.756 1.195 -0.688
C -0.215 0.666 0.375
C -0.140 -0.816 0.500
F 1.099 -1.213 0.915
N -1.063 -1.620 0.258
C -0.856 -3.048 0.426
H 0.545 4.909 -0.904
H 1.773 0.892 -0.442
H 0.512 0.755 -1.656
H -1.238 0.929 0.123
H 0.031 1.113 1.339
H -1.085 -3.539 -0.517
H 0.151 -3.316 0.739
H -1.571 -3.410 1.163

16
C#CCC/C(F)=N/C conformer 2, 0.018 eV
C -0.194 2.874 0.280
C -0.587 2.025 -0.478
C -1.055 0.964 -1.367
C -1.219 -0.376 -0.640
C 0.061 -0.866 -0.060
F 1.029 -0.989 -1.014
N 0.272 -1.146 1.138
C 1.600 -1.614 1.514
H 0.149 3.626 0.947
H -0.351 0.849 -2.191
H -2.013 1.251 -1.799
H -1.584 -1.117 -1.352
H -1.935 -0.290 0.173
H 1.580 -1.915 2.556
H 1.916 -2.459 0.902
H 2.333 -0.817 1.392

16
C#CCC/C(F)=N/C conformer 3, 0.061 eV
C 1.844 1.111 -2.111
C 1.854 0.487 -1.081
C 1.827 -0.285 0.159
C 0.639 -1.255 0.226
C -0.665 -0.528 0.189
F -1.210 -0.482 -1.053
N -1.209 0.017 1.174
C -2.460 0.733 0.962
H 1.837 1.659 -3.020
H 1.770 0.396 1.008
H 2.754 -0.850 0.254
H 0.688 -1.806 1.163
H 0.682 -1.958 -0.603
H -3.228 0.073 0.561
H -2.324 1.555 0.260
H -2.799 1.132 1.912

**C#CCC/C(F)=N\C**

{"conformer": "1", "shape": "C2-C3-C4-C5 65°; C3-C4-C5-F6 71°", "relative_energy_ev": 0.000}
{"conformer": "2", "shape": "C2-C3-C4-C5 -179°; C3-C4-C5-F6 66°", "relative_energy_ev": 0.013}
{"conformer": "3", "shape": "C2-C3-C4-C5 64°; C3-C4-C5-F6 66°", "relative_energy_ev": 0.014}
{"conformer": "4", "shape": "C2-C3-C4-C5 -180°; C3-C4-C5-F6 -1°", "relative_energy_ev": 0.059}
{"conformer": "5", "shape": "C2-C3-C4-C5 -60°; C3-C4-C5-F6 102°", "relative_energy_ev": 0.070}

16
C#CCC/C(F)=N\C conformer 1, 0.000 eV
C 0.776 1.739 -1.756
C 0.648 1.639 -0.562
C 0.474 1.473 0.880
C -0.335 0.211 1.215
C 0.397 -1.031 0.817
F 1.453 -1.219 1.642
N 0.238 -1.873 -0.089
C -0.838 -1.746 -1.048
H 0.902 1.836 -2.806
H 1.451 1.419 1.360
H -0.039 2.344 1.285
H -0.498 0.169 2.292
H -1.304 0.254 0.725
H -0.401 -1.711 -2.043
H -1.457 -2.639 -0.992
H -1.468 -0.865 -0.921

16
C#CCC/C(F)=N\C conformer 2, 0.013 eV
C 2.322 1.318 -2.414
C 1.871 1.036 -1.333
C 1.283 0.689 -0.042
C -0.246 0.583 -0.136
C -0.847 0.258 1.194
F -0.646 1.286 2.050
N -1.455 -0.733 1.647
C -1.711 -1.897 0.827
H 2.732 1.569 -3.360
H 1.552 1.442 0.698
H 1.697 -0.261 0.300
H -0.518 -0.167 -0.873
H -0.651 1.539 -0.468
H -1.279 -2.765 1.321
H -2.787 -2.054 0.779
H -1.318 -1.843 -0.189

16
C#CCC/C(F)=N\C conformer 3, 0.014 eV
C 0.371 2.496 0.771
C -0.456 1.817 0.216
C -1.424 0.954 -0.456
C -0.831 -0.424 -0.784
C -0.485 -1.185 0.456
F -1.605 -1.494 1.145
N 0.603 -1.559 0.938
C 1.831 -1.224 0.231
H 1.086 3.103 1.266
H -2.302 0.831 0.176
H -1.752 1.429 -1.380
H -1.567 -1.003 -1.342
H 0.056 -0.310 -1.401
H 1.958 -0.145 0.149
H 2.670 -1.629 0.787
H 1.848 -1.656 -0.771

16
C#CCC/C(F)=N\C conformer 4, 0.059 eV
C -1.181 3.340 0.551
C -1.080 2.176 0.843
C -0.932 0.758 1.162
C -0.078 0.049 0.111
C 0.124 -1.417 0.362
F -0.478 -1.851 1.485
N 0.758 -2.258 -0.309
C 1.409 -1.787 -1.522
H -1.277 4.369 0.306
H -0.477 0.652 2.146
H -1.915 0.292 1.220
H -0.529 0.168 -0.875
H 0.903 0.523 0.050
H 2.154 -1.019 -1.305
H 1.909 -2.624 -1.997
H 0.689 -1.371 -2.229

**C=C(C)/C(CC(F)F)=N/C**

{"conformer": "1", "shape": "C1-C2-C4-C5 3°; C2-C4-C5-C6 78°; C4-C5-C6-F7 -178°", "relative_energy_ev": 0.000}
{"conformer": "2", "shape": "C1-C2-C4-C5 -4°; C2-C4-C5-C6 95°; C4-C5-C6-F7 173°", "relative_energy_ev": 0.047}
{"conformer": "3", "shape": "C1-C2-C4-C5 -1°; C2-C4-C5-C6 88°; C4-C5-C6-F7 56°", "relative_energy_ev": 0.075}
{"conformer": "4", "shape": "C1-C2-C4-C5 -150°; C2-C4-C5-C6 80°; C4-C5-C6-F7 55°", "relative_energy_ev": 0.195}

**C=C(C)/C(CC1CC1)=N/C**

{"conformer": "1", "shape": "C1-C2-C4-C5 0°; C2-C4-C5-C6 82°; C4-C5-C6-C7 90°", "relative_energy_ev": 0.000}
{"conformer": "2", "shape": "C1-C2-C4-C5 6°; C2-C4-C5-C6 75°; C4-C5-C6-C7 162°", "relative_energy_ev": 0.007}
{"conformer": "3", "shape": "C1-C2-C4-C5 1°; C2-C4-C5-C6 92°; C4-C5-C6-C7 -44°", "relative_energy_ev": 0.008}
{"conformer": "4", "shape": "C1-C2-C4-C5 8°; C2-C4-C5-C6 93°; C4-C5-C6-C7 -88°", "relative_energy_ev": 0.017}

**C=C(C)/C(CC1CC1)=N\C**

{"conformer": "1", "shape": "C1-C2-C4-C5 74°; C2-C4-C5-C6 58°; C4-C5-C6-C7 148°", "relative_energy_ev": 0.000}
{"conformer": "2", "shape": "C1-C2-C4-C5 -91°; C2-C4-C5-C6 82°; C4-C5-C6-C7 -158°", "relative_energy_ev": 0.030}

**C=C(C)/C(C[S@@](C)=O)=N\C**

{"conformer": "1", "shape": "C1-C2-C4-C5 -68°; C2-C4-C5-S6 -86°; C4-C5-S6-C7 -66°", "relative_energy_ev": 0.000}
{"conformer": "2", "shape": "C1-C2-C4-C5 121°; C2-C4-C5-S6 96°; C4-C5-S6-C7 83°", "relative_energy_ev": 0.035}
{"conformer": "3", "shape": "C1-C2-C4-C5 73°; C2-C4-C5-S6 77°; C4-C5-S6-C7 78°", "relative_energy_ev": 0.043}
{"conformer": "4", "shape": "C1-C2-C4-C5 109°; C2-C4-C5-S6 110°; C4-C5-S6-C7 179°", "relative_energy_ev": 0.052}